One bond to hydrogen stretched or pressed: calculated positions (Å) and forces (meV/Å, ±9); atoms in the order of the SMILES, hydrogens last

molecule                   bond    relaxed length (Å)  length (Å)  force on H, away from its neighbour (meV/Å)  energy above the relaxed shape (meV)
C=CO[C@H](/C=C\CC)COC      C9–H24  1.095               1.424       -4240                                        950
C/N=C(/CC=O)C1CC1          C8–H17  1.078               1.185       -2773                                        164
CC[C@@H]1C=C[C@@H](C)C=C1  C6–H18  1.097               0.966       6053                                         348
C[S@](=O)/C=C(\O)CCCl      C1–H12  1.088               1.306       -4045                                        542

# C=CO[C@H](/C=C\CC)COC

atom x y z Fx Fy Fz
C1 0.374 2.565 -2.349 46 6 9
C2 0.545 1.408 -2.991 27 58 -37
O3 0.521 0.150 -2.492 17 -25 49
C4 0.320 0.009 -1.084 -123 339 -155
C5 0.867 -1.331 -0.711 -71 -55 3
C6 1.447 -1.650 0.448 -4 3 3
C7 1.676 -0.756 1.626 -14 -27 1
C8 0.866 -1.217 2.837 -27 24 0
C9 -1.170 0.121 -0.782 -1267 2658 -1214
O10 -1.305 0.313 0.606 -57 95 -624
C11 -2.658 0.299 1.003 -69 -14 88
H12 0.448 3.476 -2.921 14 3 -7
H13 0.166 2.645 -1.293 2 -2 -33
H14 0.737 1.377 -4.055 -12 -5 20
H15 0.846 0.807 -0.558 -6 -10 -6
H16 0.736 -2.093 -1.470 1 6 -5
H17 1.765 -2.681 0.576 2 25 -3
H18 2.739 -0.772 1.879 13 3 1
H19 1.412 0.273 1.390 0 10 -3
H20 -0.199 -1.153 2.617 25 -7 10
H21 1.101 -2.250 3.094 4 -3 -2
H22 1.078 -0.596 3.707 -4 -9 -11
H23 -1.677 -0.798 -1.099 -179 253 -128
H24 -1.734 1.215 -1.498 1612 -3316 2095
H25 -3.225 1.090 0.503 57 -8 -29
H26 -3.122 -0.665 0.776 -1 16 -5
H27 -2.683 0.466 2.077 15 -18 -15

# C/N=C(/CC=O)C1CC1

atom x y z Fx Fy Fz
C1 0.613 -2.125 -1.510 -1 3 -23
N2 0.002 -0.808 -1.634 1 -12 17
C3 0.021 -0.023 -0.629 -4 14 -15
C4 -0.684 1.304 -0.809 2 18 28
C5 -2.158 1.112 -0.548 -29 -7 21
O6 -2.769 1.666 0.334 24 -12 -29
C7 0.610 -0.327 0.696 -13 -44 38
C8 0.078 0.336 1.949 -64 -1501 2096
C9 1.419 0.725 1.430 5 -34 47
H10 0.113 -2.731 -0.751 -4 -10 6
H11 0.527 -2.638 -2.463 6 5 8
H12 1.671 -2.058 -1.250 0 -1 -2
H13 -0.561 1.601 -1.850 1 -1 -7
H14 -0.311 2.087 -0.152 -3 -4 -7
H15 -2.654 0.392 -1.221 2 9 5
H16 0.961 -1.339 0.821 5 6 -6
H17 0.029 -0.342 2.920 93 1603 -2261
H18 -0.736 1.038 1.842 -19 -41 77
H19 1.523 1.691 0.960 -7 7 10
H20 2.297 0.378 1.952 6 1 -3

# CC[C@@H]1C=C[C@@H](C)C=C1

atom x y z Fx Fy Fz
C1 1.595 -1.150 -1.831 21 1 4
C2 0.098 -1.192 -2.100 -9 -6 -4
C3 -0.742 -0.512 -1.003 -39 -3 -11
C4 -0.427 0.950 -0.901 23 32 18
C5 -0.026 1.552 0.218 -104 2 -80
C6 0.132 0.858 1.537 -5449 -549 -1645
C7 -0.736 1.527 2.610 -138 -42 -29
C8 -0.182 -0.604 1.436 -106 -49 -61
C9 -0.582 -1.206 0.316 0 -11 41
H10 2.149 -1.636 -2.633 -9 2 8
H11 1.837 -1.655 -0.896 -1 6 -12
H12 1.947 -0.122 -1.750 0 -9 -1
H13 -0.121 -0.705 -3.053 3 0 -1
H14 -0.232 -2.229 -2.196 2 11 3
H15 -1.790 -0.612 -1.314 19 -5 1
H16 -0.526 1.531 -1.812 0 -4 -9
H17 0.187 2.616 0.204 0 0 -10
H18 1.051 0.950 1.821 5755 589 1780
H19 -0.485 2.582 2.708 12 23 4
H20 -0.591 1.049 3.579 5 6 -11
H21 -1.789 1.447 2.342 7 16 25
H22 -0.090 -1.184 2.348 4 -2 1
H23 -0.800 -2.269 0.333 3 -9 -9

# C[S@](=O)/C=C(\O)CCCl

atom x y z Fx Fy Fz
C1 -0.067 -2.120 1.875 -1715 -2430 1863
S2 -0.884 -0.558 2.214 -129 -120 111
O3 -2.251 -0.679 1.598 37 29 -2
C4 0.065 0.453 1.134 64 -44 29
C5 -0.336 0.732 -0.119 -36 -2 -71
O6 -1.454 0.264 -0.686 28 27 -15
C7 0.448 1.609 -1.043 4 -7 28
C8 0.827 0.883 -2.321 13 1 2
Cl9 1.946 -0.470 -1.983 -3 1 -4
H10 0.970 -2.044 2.196 -38 -128 113
H11 -0.126 -2.314 0.806 -101 -149 55
H12 -0.690 -3.043 2.558 1930 2856 -2116
H13 0.969 0.880 1.542 -28 -15 -9
H14 -1.977 -0.192 0.018 -11 -19 27
H15 1.338 1.982 -0.541 -5 -3 -5
H16 -0.178 2.460 -1.321 -4 7 -3
H17 -0.047 0.456 -2.800 -4 -10 -4
H18 1.340 1.546 -3.010 1 4 1